Computed enthalpies of homolysis (gas phase, 298.15 K, from a machine-learned potential, ±0.5 kcal/mol)

N#CC(O)C=CC=O

bond: radicals formed, enthalpy of homolysis (kcal/mol)
C-C: [C]#N + O=CC=C[CH]O, 83.0
C-O: N#C[CH]C=CC=O + hydroxyl radical ([OH]), 70.6
C-C: N#C[CH]O + [CH]=CC=O, 87.5
C-C: [CH]=CC(O)C#N + formyl radical ([CH]=O), 96.1
C-H: N#C[C](O)C=CC=O + hydrogen atom ([H]), 65.6
O-H: N#CC([O])C=CC=O + hydrogen atom ([H]), 108.8
C-H: N#CC(O)[C]=CC=O + hydrogen atom ([H]), 109.7
C-H: N#CC(O)C=[C]C=O + hydrogen atom ([H]), 110.7
C-H: N#CC(O)C=C[C]=O + hydrogen atom ([H]), 90.7

N#CCC(=O)C=CCO

C-C: [C]#N + [CH2]C(=O)C=CCO, 112.7
C-C: [CH2]C#N + O=[C]C=CCO, 74.6
C-C: N#CC[C]=O + [CH]=CCO, 99.2
C-C: [CH]=CC(=O)CC#N + [CH2]O, 98.7
C-O: [CH2]C=CC(=O)CC#N + hydroxyl radical ([OH]), 75.8
C-H: N#C[CH]C(=O)C=CCO + hydrogen atom ([H]), 89.1
C-H: N#CCC(=O)[C]=CCO + hydrogen atom ([H]), 110.9
C-H: N#CCC(=O)C=[C]CO + hydrogen atom ([H]), 107.8
C-H: N#CCC(=O)C=C[CH]O + hydrogen atom ([H]), 67.1
O-H: N#CCC(=O)C=CC[O] + hydrogen atom ([H]), 106.2

N#CCC(O)C=CC=O

C-C: [C]#N + [CH2]C(O)C=CC=O, 120.8
C-C: [CH2]C#N + O=CC=C[CH]O, 51.8
C-O: N#CC[CH]C=CC=O + hydroxyl radical ([OH]), 79.8
C-C: N#CC[CH]O + [CH]=CC=O, 98.9
C-C: [CH]=CC(O)CC#N + formyl radical ([CH]=O), 97.1
C-H: N#C[CH]C(O)C=CC=O + hydrogen atom ([H]), 95.1
C-H: N#CC[C](O)C=CC=O + hydrogen atom ([H]), 67.3
O-H: N#CCC([O])C=CC=O + hydrogen atom ([H]), 108.6
C-H: N#CCC(O)[C]=CC=O + hydrogen atom ([H]), 108.6
C-H: N#CCC(O)C=[C]C=O + hydrogen atom ([H]), 110.8
C-H: N#CCC(O)C=C[C]=O + hydrogen atom ([H]), 91.1

NC(=O)C(=O)C=CCO

C-N: amino radical ([NH2]) + O=[C]C(=O)C=CCO, 100.9
C-C: N[C]=O + O=[C]C=CCO, 79.6
C-C: NC(=O)[C]=O + [CH]=CCO, 101.8
C-C: [CH]=CC(=O)C(N)=O + [CH2]O, 98.5
C-O: [CH2]C=CC(=O)C(N)=O + hydroxyl radical ([OH]), 75.0
N-H: [NH]C(=O)C(=O)C=CCO + hydrogen atom ([H]), 117.2
C-H: NC(=O)C(=O)[C]=CCO + hydrogen atom ([H]), 106.7
C-H: NC(=O)C(=O)C=[C]CO + hydrogen atom ([H]), 107.4
C-H: NC(=O)C(=O)C=C[CH]O + hydrogen atom ([H]), 66.1
O-H: NC(=O)C(=O)C=CC[O] + hydrogen atom ([H]), 106.0